## Torsional profiles, calculated (isolated molecules, the rest relaxed at each angle, atoms numbered as in the SMILES, hydrogens last, from a machine-learned potential, ±0.004 eV)

### C[C@@](N)(C#N)S(C)(=O)=O

C1-C2-S6-C7 angle (degrees)	energy (eV)
0	0.315
30	0.247
60	0.174
90	0.273
120	0.388
150	0.209
180	0.040
210	0.080
240	0.161
270	0.045
300	0.002
330	0.139

### CC(C)C=C=CP(C)C

C1-C2-C4-C5 angle (degrees)	energy (eV)
0	0.000
30	0.035
60	0.069
90	0.039
120	0.004
150	0.037
180	0.083
210	0.037
240	0.004
270	0.039
300	0.069
330	0.035

### CC(=O)OC(C)C

C1-C2-O4-C5 angle (degrees)	energy (eV)
0	0.331
30	0.350
60	0.464
90	0.538
120	0.359
150	0.101
180	0.000
210	0.101
240	0.359
270	0.538
300	0.464
330	0.350